# Conformers (computed, gas phase, atoms numbered as in the SMILES, hydrogens last, ±0.4 kJ/mol)

## C=C/C=C/C=C\C(C)C

{"conformer": "1", "shape": "C1-C2-C3-C4 -180°; C3-C4-C5-C6 -180°; C5-C6-C7-C8 119°", "delta_e_kj_per_mol": 0.00}
{"conformer": "2", "shape": "C1-C2-C3-C4 -180°; C3-C4-C5-C6 180°; C5-C6-C7-C8 63°", "delta_e_kj_per_mol": 12.40}
{"conformer": "3", "shape": "C1-C2-C3-C4 -180°; C3-C4-C5-C6 38°; C5-C6-C7-C8 131°", "delta_e_kj_per_mol": 12.98}
{"conformer": "4", "shape": "C1-C2-C3-C4 29°; C3-C4-C5-C6 -179°; C5-C6-C7-C8 118°", "delta_e_kj_per_mol": 13.02}
{"conformer": "5", "shape": "C1-C2-C3-C4 30°; C3-C4-C5-C6 -179°; C5-C6-C7-C8 63°", "delta_e_kj_per_mol": 25.23}

## C=C/C=C\C=C\C(C)C

{"conformer": "1", "shape": "C1-C2-C3-C4 -179°; C3-C4-C5-C6 179°; C5-C6-C7-C8 119°", "delta_e_kj_per_mol": 0.00}
{"conformer": "2", "shape": "C1-C2-C3-C4 -180°; C3-C4-C5-C6 179°; C5-C6-C7-C8 122°", "delta_e_kj_per_mol": 1.00}
{"conformer": "3", "shape": "C1-C2-C3-C4 174°; C3-C4-C5-C6 -42°; C5-C6-C7-C8 -119°", "delta_e_kj_per_mol": 12.84}
{"conformer": "4", "shape": "C1-C2-C3-C4 41°; C3-C4-C5-C6 -176°; C5-C6-C7-C8 -122°", "delta_e_kj_per_mol": 13.31}

## C=CCNc1cccc(C)c1

{"conformer": "1", "shape": "C1-C2-C3-N4 -2°; C2-C3-N4-C5 -89°; C3-N4-C5-C6 -159°", "delta_e_kj_per_mol": 0.00}
{"conformer": "2", "shape": "C1-C2-C3-N4 121°; C2-C3-N4-C5 -177°; C3-N4-C5-C6 -18°", "delta_e_kj_per_mol": 0.23}
{"conformer": "3", "shape": "C1-C2-C3-N4 121°; C2-C3-N4-C5 -177°; C3-N4-C5-C6 164°", "delta_e_kj_per_mol": 0.24}
{"conformer": "4", "shape": "C1-C2-C3-N4 1°; C2-C3-N4-C5 69°; C3-N4-C5-C6 -167°", "delta_e_kj_per_mol": 0.36}
{"conformer": "5", "shape": "C1-C2-C3-N4 0°; C2-C3-N4-C5 70°; C3-N4-C5-C6 16°", "delta_e_kj_per_mol": 0.63}

## CC[C@@H](CO)NC(C)=O

{"conformer": "1", "shape": "C1-C2-C3-C4 56°; C2-C3-C4-O5 39°; C3-C4-O5-H18 56°; C2-C3-N6-C7 -72°; C3-N6-C7-C8 173°; hydrogen bond O5-H···O9 1.82 Å", "delta_e_kj_per_mol": 0.00}
{"conformer": "2", "shape": "C1-C2-C3-C4 170°; C2-C3-C4-O5 42°; C3-C4-O5-H18 54°; C2-C3-N6-C7 -70°; C3-N6-C7-C8 173°; hydrogen bond O5-H···O9 1.83 Å", "delta_e_kj_per_mol": 1.13}
{"conformer": "3", "shape": "C1-C2-C3-C4 174°; C2-C3-C4-O5 -163°; C3-C4-O5-H18 -27°; C2-C3-N6-C7 161°; C3-N6-C7-C8 -176°; hydrogen bond O5-H···O9 1.85 Å", "delta_e_kj_per_mol": 2.43}
{"conformer": "4", "shape": "C1-C2-C3-C4 74°; C2-C3-C4-O5 -151°; C3-C4-O5-H18 -48°; C2-C3-N6-C7 172°; C3-N6-C7-C8 -174°; hydrogen bond O5-H···O9 1.84 Å", "delta_e_kj_per_mol": 2.95}
{"conformer": "5", "shape": "C1-C2-C3-C4 176°; C2-C3-C4-O5 66°; C3-C4-O5-H18 173°; C2-C3-N6-C7 105°; C3-N6-C7-C8 177°", "delta_e_kj_per_mol": 4.55}

## C=CC(C=C)OC(=O)CC(=O)OC

{"conformer": "1", "shape": "C1-C2-C3-C4 114°; C2-C3-C4-C5 120°; C2-C3-O6-C7 143°; C3-O6-C7-O8 1°; O6-C7-C9-C10 -87°", "delta_e_kj_per_mol": 0.00}
{"conformer": "2", "shape": "C1-C2-C3-C4 126°; C2-C3-C4-C5 120°; C2-C3-O6-C7 85°; C3-O6-C7-O8 4°; O6-C7-C9-C10 -179°", "delta_e_kj_per_mol": 1.39}
{"conformer": "3", "shape": "C1-C2-C3-C4 130°; C2-C3-C4-C5 -118°; C2-C3-O6-C7 85°; C3-O6-C7-O8 4°; O6-C7-C9-C10 -168°", "delta_e_kj_per_mol": 2.06}
{"conformer": "4", "shape": "C1-C2-C3-C4 11°; C2-C3-C4-C5 -115°; C2-C3-O6-C7 -81°; C3-O6-C7-O8 4°; O6-C7-C9-C10 43°", "delta_e_kj_per_mol": 2.28}
{"conformer": "5", "shape": "C1-C2-C3-C4 -116°; C2-C3-C4-C5 10°; C2-C3-O6-C7 156°; C3-O6-C7-O8 -3°; O6-C7-C9-C10 -50°", "delta_e_kj_per_mol": 2.53}

## Nc1ccc(C[C@@H](CO)c2ccc(N)cc2)cc1

{"conformer": "1", "shape": "H19-N1-C2-C3 156°; C4-C5-C6-C7 92°; C5-C6-C7-C8 173°; C6-C7-C8-O9 -178°; C7-C8-O9-H28 -52°", "delta_e_kj_per_mol": 0.00}
{"conformer": "2", "shape": "H19-N1-C2-C3 28°; C4-C5-C6-C7 91°; C5-C6-C7-C8 172°; C6-C7-C8-O9 -177°; C7-C8-O9-H28 -53°", "delta_e_kj_per_mol": 0.09}
{"conformer": "3", "shape": "H19-N1-C2-C3 155°; C4-C5-C6-C7 -99°; C5-C6-C7-C8 65°; C6-C7-C8-O9 62°; C7-C8-O9-H28 62°", "delta_e_kj_per_mol": 1.75}
{"conformer": "4", "shape": "H19-N1-C2-C3 27°; C4-C5-C6-C7 87°; C5-C6-C7-C8 -64°; C6-C7-C8-O9 -56°; C7-C8-O9-H28 -65°", "delta_e_kj_per_mol": 5.09}
{"conformer": "5", "shape": "H19-N1-C2-C3 156°; C4-C5-C6-C7 -60°; C5-C6-C7-C8 179°; C6-C7-C8-O9 66°; C7-C8-O9-H28 62°", "delta_e_kj_per_mol": 5.68}